**Calculated geometry (gas phase, Å, at the energy minimum)**

21
C7H8N2O4
C -2.395 1.953 1.279
C 2.204 -1.947 -1.494
H -4.136 3.100 1.645
H -4.387 1.677 0.600
C -0.045 -0.215 -0.507
H 3.467 -3.212 -2.633
O 2.191 -1.375 -0.262
H -3.587 3.100 -0.051
O 1.337 -1.823 -2.312
H -0.403 -0.475 -1.481
H 3.528 -3.490 -0.872
O -1.861 1.194 0.286
N 1.272 -0.082 1.355
O -1.860 2.141 2.338
N 0.144 0.641 1.522
C 1.149 -0.587 0.142
C 3.464 -2.741 -1.657
H -0.038 1.143 2.370
C -3.718 2.499 0.847
H 4.323 -2.081 -1.554
C -0.651 0.579 0.439
SMILES: CC(=O)Oc1cc(OC(C)=O)[nH]n1

16
C5H6N2O2S
N 1.033 2.255 0.592
C -1.260 -1.487 -0.156
H 3.902 1.959 -0.746
H -1.913 -2.720 1.454
H 1.263 3.145 0.996
H 1.135 -0.236 -1.470
C -2.276 -2.379 0.488
C 1.608 1.683 -0.490
C 0.018 0.440 0.352
O -0.886 -0.518 0.724
C 0.961 0.478 -0.691
S 2.863 2.489 -1.404
O -0.836 -1.588 -1.272
H -3.190 -1.813 0.659
N 0.056 1.511 1.129
H -2.478 -3.220 -0.165
SMILES: CC(=O)Oc1cc(S)[nH]n1

17
C6H6N2O3
O 2.993 2.303 0.165
C 1.843 2.238 0.526
H 2.406 -0.022 -0.835
C -1.772 -1.281 -0.055
H -2.713 -3.083 -0.659
H 1.871 3.893 1.376
C -0.531 -0.474 -0.063
O 1.223 3.191 1.234
N 0.582 -0.911 -0.669
N 1.470 0.053 -0.475
O -2.760 -0.852 0.505
H -0.966 -3.240 -0.321
C -0.338 0.791 0.524
C 0.972 1.098 0.235
C -1.742 -2.610 -0.754
H -1.052 1.377 1.072
H -1.487 -2.472 -1.804
SMILES: CC(=O)c1cc(C(=O)O)[nH]n1

23
C8H12N2O
C -0.250 0.127 0.401
H 0.130 1.792 -2.047
C -0.924 -0.826 1.143
C 0.346 -0.591 -0.657
H 1.461 -0.939 -2.383
H 2.244 1.426 -0.611
H 3.043 -0.147 -0.632
H -2.573 0.465 3.877
H -1.063 -2.898 0.817
O -2.232 -1.793 2.810
H 1.033 1.266 -3.468
H -0.199 1.184 0.597
N -0.707 -2.006 0.522
C -1.945 0.573 3.000
H -2.410 1.258 2.291
C 2.477 0.562 -1.235
H 3.110 0.902 -2.055
C -1.746 -0.772 2.360
C 1.197 -0.073 -1.773
N 0.057 -1.892 -0.567
H -0.485 0.467 -3.037
C 0.420 0.920 -2.635
H -0.982 0.998 3.282
SMILES: CC(=O)c1cc(C(C)C)n[nH]1

17
C6H5F3N2O
O 1.992 1.028 -2.088
C 0.319 2.540 -1.283
C 0.544 0.131 -0.507
N 1.153 -1.076 -0.536
H 1.946 -1.317 -1.107
C -0.490 0.019 0.405
C 1.037 1.226 -1.362
H -0.729 2.407 -1.550
H 0.787 3.248 -1.959
N 0.605 -1.967 0.281
F -1.900 -3.042 1.331
H 0.353 2.921 -0.263
H -1.198 0.771 0.700
F -2.191 -1.149 2.321
C -1.263 -1.995 1.857
C -0.397 -1.304 0.857
F -0.566 -2.441 2.903
SMILES: CC(=O)c1cc(C(F)(F)F)n[nH]1